## Bond dissociation enthalpies (calculated, isolated molecules, 298.15 K, some bonds left out, ±1.8 kJ/mol)

### C=CCBCSC

bond,radicals formed,bond dissociation enthalpy (kJ/mol)
C-S,[CH2]BCC=C + C[S],276
C-S,C=CCBC[S] + [CH3],304
C-H,C=C[CH]BCSC + [H],320
C-H,C=CCB[CH]SC + [H],326
C-C,[CH]=C + [CH2]BCSC,377
C-H,[CH2]SCBCC=C + [H],391
B-H,C=CC[B]CSC + [H],435
C-H,C=[C]CBCSC + [H],449
C-H,[CH]=CCBCSC + [H],466

### C=CCCBC(=O)O

bond,radicals formed,bond dissociation enthalpy (kJ/mol)
C-C,[CH2]C=C + [CH2]BC(=O)O,276
C-H,C=C[CH]CBC(=O)O + [H],337
C-O,C=CCCB[C]=O + [OH],345
C-H,C=CC[CH]BC(=O)O + [H],375
C-B,[BH]CCC=C + O=[C]O,419
C-B,[CH2]CC=C + [BH]C(=O)O,425
B-H,C=CCC[B]C(=O)O + [H],427
C-H,C=[C]CCBC(=O)O + [H],451
C-H,[CH]=CCCBC(=O)O + [H],465

### CBB(O)O

bond,radicals formed,bond dissociation enthalpy (kJ/mol)
C-H,[CH2]BB(O)O + [H],392
B-B,[BH]C + O[B]O,408
C-B,[CH3] + [BH]B(O)O,412
B-H,C[B]B(O)O + [H],417
B-O,CB[B]O + [OH],536